## Tautomeric equilibria (computed, isolated molecules, 298.15 K, from a machine-learned potential, ±0.5 kcal/mol)

tautomer A: tautomer B, ΔH (A to B) (kcal/mol), ΔG (A to B) (kcal/mol), B at equilibrium (%)
CC(=O)CC(=C[SiH3])C1CC1: CC(O)=CC(=C[SiH3])C1CC1, 6.8, 8.0, <1
CC(=O)CC(=C[SiH3])C1CC1: C=C(O)CC(=C[SiH3])C1CC1, 11.6, 12.2, <1
CC(=O)CC(=Cc1ccc(Cl)cc1)C1CC1: C=C(O)CC(Cc1ccc(Cl)cc1)=C1CC1, 21.3, 21.5, <1
CC(=O)CC(=Cc1ccc(Cl)cc1)C1CC1: C=C(O)CC(=Cc1ccc(Cl)cc1)C1CC1, 12.3, 12.9, <1
CC(=O)CC(=Cc1ccc(Cl)cc1)C1CC1: CC(O)=CC(Cc1ccc(Cl)cc1)=C1CC1, 17.0, 17.2, <1
CC(=O)CC(=Cc1ccc(Cl)cc1)C1CC1: CC(=O)CC(Cc1ccc(Cl)cc1)=C1CC1, 9.8, 9.4, <1
CC(=O)NC(=CC1CO1)C1CC1: CC(O)=NC(=CC1CO1)C1CC1, 8.1, 8.5, <1
CC(=O)NC(=CC1CO1)C1CC1: C=C(O)N=C(CC1CO1)C1CC1, 20.6, 21.0, <1
CC(=O)NC(=CC1CO1)C1CC1: CC(=O)N=C(CC1CO1)C1CC1, 2.6, 2.3, 2
CC(=O)NC(=CC1CO1)C1CC1: C=C(O)NC(=CC1CO1)C1CC1, 24.6, 25.4, <1
CC(=O)NC=C(C(F)F)C1CC1: CC(O)=NC=C(C(F)F)C1CC1, 12.9, 13.0, <1
CC(=O)NC=C(C(F)F)C1CC1: C=C(O)N=CC(C(F)F)C1CC1, 24.4, 25.1, <1
CC(=O)NC=C(C(F)F)C1CC1: C=C(O)NC=C(C(F)F)C1CC1, 23.8, 24.2, <1
CC(=O)NC=C(C(F)F)C1CC1: CC(=O)N=CC(C(F)F)C1CC1, 9.2, 9.1, <1
CC(=O)NC=C(CF)C1CC1: CC(=O)N=CC(CF)C1CC1, 8.9, 9.0, <1
CC(=O)NC=C(CF)C1CC1: C=C(O)N=CC(CF)C1CC1, 24.0, 24.8, <1
CC(=O)NC=C(CF)C1CC1: CC(O)=NC=C(CF)C1CC1, 13.1, 13.8, <1
CC(=O)NC=C(CF)C1CC1: C=C(O)NC=C(CF)C1CC1, 24.2, 24.6, <1
CC(=O)OC(=CCC(=O)O)C1CC1: CC(=O)OC(=CC=C(O)O)C1CC1, 19.6, 20.0, <1
CC(=O)OC(=CCC(=O)O)C1CC1: C=C(O)OC(=CC=C(O)O)C1CC1, 42.9, 44.0, <1
CC(=O)OC(=CCC(=O)O)C1CC1: C=C(O)OC(=CCC(=O)O)C1CC1, 24.4, 25.2, <1
CC(=O)OC(=C[Si](C)(C)C)C1CC1: C=C(O)OC(=C[Si](C)(C)C)C1CC1, 24.8, 25.4, <1
CCC(=CC(N)=O)C1CC1: CCC(=CC(=N)O)C1CC1, 12.4, 12.8, <1
CCC=C(N)C1CC1: CCCC(N)=C1CC1, 9.9, 9.6, <1
CCC=C(N)C1CC1: CCCC(=N)C1CC1, -4.0, -4.0, >99
COCC(=CCC(=O)O)C1CC1: COCC(=CC=C(O)O)C1CC1, 19.5, 19.9, <1
COc1ccc(C(=C[N+](=O)[O-])C2CC2)cc1: COc1ccc(C(=C=[N+]([O-])O)C2CC2)cc1, 33.6, 32.7, <1
CP(C)C=C(C(N)=O)C1CC1: CP(C)C=C(C(=N)O)C1CC1, 13.1, 13.1, <1